Enthalpies of isomers (calculated, isolated molecules, 298.15 K):

**C10H9BO2 (±0.6 kcal/mol)**

isomer: enthalpy above the lowest of these (kcal/mol)
- OB(O)c1ccc2ccccc2c1: 0.0
- OB(O)c1cccc2ccccc12: 0.2
- C#Cc1cccc(/C=C/B(O)O)c1: 54.1

**C6H9FO2 (±0.19 kcal/mol)**

- O=C1CC[C@H](F)C[C@H]1O: 0.0
- O=C1CC[C@H](F)C[C@@H]1O: 1.2

**C13H27N3O2 (±0.3 kcal/mol)**

- CN[C@H]1C[C@H](/C=N\O)[C@@H](N(C)O)[C@@H](C(C)(C)C)C1: 0.0
- CN[C@H]1C[C@H](/C=N/O)[C@@H](N(C)O)[C@@H](C(C)(C)C)C1: 0.2
- CN[C@H]1C[C@H](/C=N/O)[C@@H](N(C)O)[C@H](C(C)(C)C)C1: 1.9
- CN[C@H]1C[C@H](/C=N\O)[C@@H](N(C)O)[C@H](C(C)(C)C)C1: 4.4

**C6H9NO3S (±0.5 kcal/mol)**

- C[S@](=O)COC(=O)CCC#N: 0.0
- C#CCC(=O)NCS(C)(=O)=O: 16.1
- C#CCNC(=O)CS(C)(=O)=O: 18.4
- C=C/C=N\OC(=O)C[S@](C)=O: 44.4